## Enthalpies of homolysis, computed (isolated molecules, 298.15 K, some bonds left out, from a machine-learned potential, ±0.02 eV)

### CC1COC(C#N)CC1(CN)B(O)O

bond  radicals formed                     enthalpy of homolysis (eV)
C-C   [CH3] + N#CC1CC(CN)(B(O)O)[CH]CO1   3.942
C-C   CC1CO[CH]CC1(CN)B(O)O + [C]#N       4.941
C-C   CC1COC(C#N)C[C]1B(O)O + [CH2]N      3.314
C-N   [CH2]C1(B(O)O)CC(C#N)OCC1C + [NH2]  3.838
C-B   CC1COC(C#N)C[C]1CN + O[B]O          4.400
B-O   CC1COC(C#N)CC1([B]O)CN + [OH]       6.555
C-H   [CH2]C1COC(C#N)CC1(CN)B(O)O + [H]   4.439
C-H   C[C]1COC(C#N)CC1(CN)B(O)O + [H]     4.289
C-H   CC1[CH]OC(C#N)CC1(CN)B(O)O + [H]    4.209
C-H   CC1COC(C#N)[CH]C1(CN)B(O)O + [H]    4.412
C-H   CC1COC(C#N)CC1([CH]N)B(O)O + [H]    4.023
N-H   CC1COC(C#N)CC1(C[NH])B(O)O + [H]    4.410
O-H   CC1COC(C#N)CC1(CN)B([O])O + [H]     5.035

### CC1COCC(C(C)(C)O)C1

bond  radicals formed                enthalpy of homolysis (eV)
C-C   [CH3] + CC(C)(O)C1C[CH]COC1    3.905
C-C   CC1C[CH]COC1 + C[C](C)O        3.646
C-C   C[C](O)C1COCC(C)C1 + [CH3]     3.574
C-O   C[C](C)C1COCC(C)C1 + [OH]      4.128
C-H   [CH2]C1COCC(C(C)(C)O)C1 + [H]  4.418
C-H   C[C]1COCC(C(C)(C)O)C1 + [H]    4.236
C-H   CC1[CH]OCC(C(C)(C)O)C1 + [H]   4.173
C-H   CC1CO[CH]C(C(C)(C)O)C1 + [H]   4.147
C-H   CC1COC[C](C(C)(C)O)C1 + [H]    4.250
C-H   [CH2]C(C)(O)C1COCC(C)C1 + [H]  4.413
O-H   CC1COCC(C(C)(C)[O])C1 + [H]    4.612
C-H   CC1[CH]C(C(C)(C)O)COC1 + [H]   4.245